# Conformers of CNc1nc(F)c(F)s1, calculated (isolated molecules, atoms numbered as in the SMILES, hydrogens last, machine-learned potential, ±0.4 kJ/mol)

conformer: shape, relative energy (kJ/mol)
1: C1-N2-C3-N4 -13°, 0.00
2: C1-N2-C3-N4 162°, 0.19